Computed bond strengths (isolated molecules, 298.15 K, from a machine-learned potential, ±0.02 eV)

**CSCC=CC(=O)CCc1ccccc1**

bond: radicals formed; bond dissociation enthalpy (eV)
- C-H: CSCC=CC(=O)CCc1c[c]ccc1 + [H] (hydrogen atom); 4.877
- C-H: CSCC=CC(=O)CCc1[c]cccc1 + [H] (hydrogen atom); 4.870
- C-H: CSCC=CC(=O)CCc1cc[c]cc1 + [H] (hydrogen atom); 4.860
- C-H: CSC[C]=CC(=O)CCc1ccccc1 + [H] (hydrogen atom); 4.681
- C-H: CSCC=[C]C(=O)CCc1ccccc1 + [H] (hydrogen atom); 4.652
- C-C: [CH2]CC(=O)C=CCSC + [c]1ccccc1 (phenyl radical); 4.479
- C-C: [CH]=CCSC + O=[C]CCc1ccccc1; 4.215
- C-C: [CH2]SC + [CH]=CC(=O)CCc1ccccc1; 4.126
- C-H: [CH2]SCC=CC(=O)CCc1ccccc1 + [H] (hydrogen atom); 4.101
- C-H: CSCC=CC(=O)[CH]Cc1ccccc1 + [H] (hydrogen atom); 3.995
- C-H: CSCC=CC(=O)C[CH]c1ccccc1 + [H] (hydrogen atom); 3.857
- C-C: CSCC=C[C]=O + [CH2]Cc1ccccc1; 3.677
- C-H: CS[CH]C=CC(=O)CCc1ccccc1 + [H] (hydrogen atom); 3.432
- C-S: [CH3] (methyl radical) + O=C(C=CC[S])CCc1ccccc1; 3.275
- C-C: [CH2]C(=O)C=CCSC + [CH2]c1ccccc1 (benzyl radical); 3.165
- C-S: C[S] + [CH2]C=CC(=O)CCc1ccccc1; 2.476

**CSCC=CC(=O)CF**

- C-H: CSCC=[C]C(=O)CF + [H] (hydrogen atom); 4.719
- C-H: CSC[C]=CC(=O)CF + [H] (hydrogen atom); 4.713
- C-F: [CH2]C(=O)C=CCSC + [F] (fluorine atom); 4.517
- C-C: [CH]=CCSC + O=[C]CF; 4.242
- C-C: [CH2]SC + [CH]=CC(=O)CF; 4.154
- C-H: [CH2]SCC=CC(=O)CF + [H] (hydrogen atom); 4.095
- C-H: CSCC=CC(=O)[CH]F + [H] (hydrogen atom); 3.969
- C-C: CSCC=C[C]=O + [CH2]F; 3.574
- C-H: CS[CH]C=CC(=O)CF + [H] (hydrogen atom); 3.357
- C-S: [CH3] (methyl radical) + O=C(C=CC[S])CF; 3.259
- C-S: C[S] + [CH2]C=CC(=O)CF; 2.405

**CSCC=CC(=O)CN**

- C-H: CSCC=[C]C(=O)CN + [H] (hydrogen atom); 4.722
- C-H: CSC[C]=CC(=O)CN + [H] (hydrogen atom); 4.698
- N-H: CSCC=CC(=O)C[NH] + [H] (hydrogen atom); 4.345
- C-C: [CH]=CCSC + NC[C]=O; 4.177
- C-H: [CH2]SCC=CC(=O)CN + [H] (hydrogen atom); 4.095
- C-C: [CH2]SC + [CH]=CC(=O)CN; 4.085
- C-N: [CH2]C(=O)C=CCSC + [NH2] (amino radical); 3.506
- C-H: CS[CH]C=CC(=O)CN + [H] (hydrogen atom); 3.437
- C-C: CSCC=C[C]=O + [CH2]N; 3.332
- C-H: CSCC=CC(=O)[CH]N + [H] (hydrogen atom); 3.305
- C-S: [CH3] (methyl radical) + NCC(=O)C=CC[S]; 3.262
- C-S: C[S] + [CH2]C=CC(=O)CN; 2.444

**CSCC=CC(=O)CNC(C)=O**

- N-H: CSCC=CC(=O)C[N]C(C)=O + [H] (hydrogen atom); 4.759
- C-H: CSCC=[C]C(=O)CNC(C)=O + [H] (hydrogen atom); 4.750
- C-H: CSC[C]=CC(=O)CNC(C)=O + [H] (hydrogen atom); 4.728
- C-H: [CH2]C(=O)NCC(=O)C=CCSC + [H] (hydrogen atom); 4.351
- C-C: [CH]=CCSC + CC(=O)NC[C]=O; 4.325
- C-N: CSCC=CC(=O)C[NH] + C[C]=O (acetyl radical); 4.233
- C-C: [CH2]SC + [CH]=CC(=O)CNC(C)=O; 4.132
- C-H: [CH2]SCC=CC(=O)CNC(C)=O + [H] (hydrogen atom); 4.098
- C-N: [CH2]C(=O)C=CCSC + CC([NH])=O; 3.982
- C-C: CSCC=CC(=O)CN[C]=O + [CH3] (methyl radical); 3.866
- C-H: CSCC=CC(=O)[CH]NC(C)=O + [H] (hydrogen atom); 3.488
- C-C: CSCC=C[C]=O + [CH2]NC(C)=O; 3.416
- C-H: CS[CH]C=CC(=O)CNC(C)=O + [H] (hydrogen atom); 3.383
- C-S: [CH3] (methyl radical) + CC(=O)NCC(=O)C=CC[S]; 3.264
- C-S: C[S] + [CH2]C=CC(=O)CNC(C)=O; 2.441

**CSCC=CC(=O)CSC**

- C-H: CSC[C]=CC(=O)CSC + [H] (hydrogen atom); 4.690
- C-H: CSCC=[C]C(=O)CSC + [H] (hydrogen atom); 4.685
- C-C: [CH]=CCSC + CSC[C]=O; 4.226
- C-C: [CH2]SC + [CH]=CC(=O)CSC; 4.108
- C-H: [CH2]SCC=CC(=O)CSC + [H] (hydrogen atom); 4.089
- C-H: [CH2]SCC(=O)C=CCSC + [H] (hydrogen atom); 4.080
- C-H: CS[CH]C(=O)C=CCSC + [H] (hydrogen atom); 3.751
- C-H: CS[CH]C=CC(=O)CSC + [H] (hydrogen atom); 3.387
- C-C: CSCC=C[C]=O + [CH2]SC; 3.301
- C-S: [CH3] (methyl radical) + CSCC(=O)C=CC[S]; 3.253
- C-S: CSCC=CC(=O)C[S] + [CH3] (methyl radical); 3.251
- C-S: [CH2]C(=O)C=CCSC + C[S]; 2.944
- C-S: C[S] + [CH2]C=CC(=O)CSC; 2.428

**CSCC=CC(=O)Cc1ccccc1**

- C-H: CSCC=CC(=O)Cc1[c]cccc1 + [H] (hydrogen atom); 4.915
- C-H: CSCC=CC(=O)Cc1cc[c]cc1 + [H] (hydrogen atom); 4.900
- C-H: CSCC=CC(=O)Cc1c[c]ccc1 + [H] (hydrogen atom); 4.886
- C-H: CSCC=[C]C(=O)Cc1ccccc1 + [H] (hydrogen atom); 4.750
- C-H: CSC[C]=CC(=O)Cc1ccccc1 + [H] (hydrogen atom); 4.684
- C-C: [CH]=CCSC + O=[C]Cc1ccccc1; 4.271
- C-C: [CH2]C(=O)C=CCSC + [c]1ccccc1 (phenyl radical); 4.268
- C-C: [CH2]SC + [CH]=CC(=O)Cc1ccccc1; 4.171
- C-H: [CH2]SCC=CC(=O)Cc1ccccc1 + [H] (hydrogen atom); 4.121
- C-H: CSCC=CC(=O)[CH]c1ccccc1 + [H] (hydrogen atom); 3.789
- C-H: CS[CH]C=CC(=O)Cc1ccccc1 + [H] (hydrogen atom); 3.478
- C-S: [CH3] (methyl radical) + O=C(C=CC[S])Cc1ccccc1; 3.305
- C-C: CSCC=C[C]=O + [CH2]c1ccccc1 (benzyl radical); 3.143
- C-S: C[S] + [CH2]C=CC(=O)Cc1ccccc1; 2.497

**N#CCC(=O)C=CCC(N)=O**

- N-H: N#CCC(=O)C=CCC([NH])=O + [H] (hydrogen atom); 4.911
- C-C: [C]#N + [CH2]C(=O)C=CCC(N)=O; 4.809
- C-H: N#CCC(=O)[C]=CCC(N)=O + [H] (hydrogen atom); 4.744
- C-H: N#CCC(=O)C=[C]CC(N)=O + [H] (hydrogen atom); 4.665
- C-N: N#CCC(=O)C=CC[C]=O + [NH2] (amino radical); 4.340
- C-C: N#CC[C]=O + [CH]=CCC(N)=O; 4.330
- C-C: [CH]=CC(=O)CC#N + [CH2]C(N)=O; 4.292
- C-H: N#C[CH]C(=O)C=CCC(N)=O + [H] (hydrogen atom); 3.849
- C-H: N#CCC(=O)C=C[CH]C(N)=O + [H] (hydrogen atom); 3.556
- C-C: [CH2]C#N + NC(=O)CC=C[C]=O; 3.268
- C-C: [CH2]C=CC(=O)CC#N + N[C]=O; 3.010